## Tautomeric equilibria (computed, isolated molecules, 298.15 K, ±2 kJ/mol)

tautomer A: tautomer B | ΔH (A to B) (kJ/mol) | ΔG (A to B) (kJ/mol)
CN(C)C1=C2C=CC(C=O)C=C2N=C1: CN(C)c1c[nH]c2cc(C=O)ccc12 | -141.6 | -138.5
CN(C)C1=c2ccc(=CO)cc2N=C1: CN(C)c1c[nH]c2cc(C=O)ccc12 | -115.4 | -114.7
C=CCOC1=CC=CC(=O)C1: C=CCOc1cccc(O)c1 | -59.5 | -57.6
CSN1CC(OC(C)=O)C=C1O: CSN1CC(OC(C)=O)CC1=O | -90.7 | -91.2
C=C(O)OC1C=C(O)N(SC)C1: CSN1CC(OC(C)=O)CC1=O | -198.7 | -202.6
C=C(O)OC1CC(=O)N(SC)C1: CSN1CC(OC(C)=O)CC1=O | -110.1 | -112.9
C=C(O)ON1CCC(S)CC1: CC(=O)ON1CCC(S)CC1 | -93.4 | -97.1